**Conformers, calculated (gas phase, atoms numbered as in the SMILES, hydrogens last, from a machine-learned potential, ±0.004 eV)**

C=C(CO/C=C\[C@@H]1CO1)SC:

| conformer | shape | relative energy (eV) |
| --- | --- | --- |
| 1 | C1-C2-C3-O4 126°; C2-C3-O4-C5 -68°; C3-O4-C5-C6 157°; C5-C6-C7-C8 -153°; C1-C2-S10-C11 150° | 0.000 |
| 2 | C1-C2-C3-O4 127°; C2-C3-O4-C5 -68°; C3-O4-C5-C6 147°; C5-C6-C7-C8 -151°; C1-C2-S10-C11 149° | 0.001 |
| 3 | C1-C2-C3-O4 105°; C2-C3-O4-C5 168°; C3-O4-C5-C6 -164°; C5-C6-C7-C8 -156°; C1-C2-S10-C11 -145° | 0.052 |
| 4 | C1-C2-C3-O4 -8°; C2-C3-O4-C5 177°; C3-O4-C5-C6 -177°; C5-C6-C7-C8 -151°; C1-C2-S10-C11 115° | 0.065 |

C=C(CO/C=C/[C@@H]1CO1)[N+](=O)[O-]:

| conformer | shape | relative energy (eV) |
| --- | --- | --- |
| 1 | C1-C2-C3-O4 1°; C2-C3-O4-C5 -180°; C3-O4-C5-C6 0°; C5-C6-C7-C8 73°; C1-C2-N10-O11 179° | 0.000 |
| 2 | C1-C2-C3-O4 -3°; C2-C3-O4-C5 -84°; C3-O4-C5-C6 7°; C5-C6-C7-C8 -158°; C1-C2-N10-O11 -178° | 0.016 |
| 3 | C1-C2-C3-O4 4°; C2-C3-O4-C5 83°; C3-O4-C5-C6 -6°; C5-C6-C7-C8 74°; C1-C2-N10-O11 -2° | 0.041 |
| 4 | C1-C2-C3-O4 1°; C2-C3-O4-C5 -179°; C3-O4-C5-C6 -1°; C5-C6-C7-C8 -37°; C1-C2-N10-O11 -1° | 0.049 |
| 5 | C1-C2-C3-O4 2°; C2-C3-O4-C5 82°; C3-O4-C5-C6 -169°; C5-C6-C7-C8 71°; C1-C2-N10-O11 179° | 0.063 |

C=C(CO/C=C\[C@@H]1CO1)[N+](=O)[O-]:

| conformer | shape | relative energy (eV) |
| --- | --- | --- |
| 1 | C1-C2-C3-O4 2°; C2-C3-O4-C5 81°; C3-O4-C5-C6 -158°; C5-C6-C7-C8 -157°; C1-C2-N10-O11 -1° | 0.000 |
| 2 | C1-C2-C3-O4 -7°; C2-C3-O4-C5 -83°; C3-O4-C5-C6 155°; C5-C6-C7-C8 26°; C1-C2-N10-O11 5° | 0.018 |
| 3 | C1-C2-C3-O4 -1°; C2-C3-O4-C5 -179°; C3-O4-C5-C6 -169°; C5-C6-C7-C8 -149°; C1-C2-N10-O11 0° | 0.036 |
| 4 | C1-C2-C3-O4 -111°; C2-C3-O4-C5 -122°; C3-O4-C5-C6 -167°; C5-C6-C7-C8 -149°; C1-C2-N10-O11 12° | 0.067 |
| 5 | C1-C2-C3-O4 -1°; C2-C3-O4-C5 179°; C3-O4-C5-C6 168°; C5-C6-C7-C8 -85°; C1-C2-N10-O11 -179° | 0.120 |

C=C(CO/C=C\[C@@H]1CO1)c1ccc(Cl)cc1:

| conformer | shape | relative energy (eV) |
| --- | --- | --- |
| 1 | C1-C2-C3-O4 135°; C2-C3-O4-C5 -61°; C3-O4-C5-C6 136°; C5-C6-C7-C8 -143°; C1-C2-C10-C11 -37° | 0.000 |
| 2 | C1-C2-C3-O4 1°; C2-C3-O4-C5 -171°; C3-O4-C5-C6 -159°; C5-C6-C7-C8 -148°; C1-C2-C10-C11 -141° | 0.083 |
| 3 | C1-C2-C3-O4 5°; C2-C3-O4-C5 91°; C3-O4-C5-C6 -9°; C5-C6-C7-C8 156°; C1-C2-C10-C11 42° | 0.095 |
| 4 | C1-C2-C3-O4 -133°; C2-C3-O4-C5 65°; C3-O4-C5-C6 -139°; C5-C6-C7-C8 -78°; C1-C2-C10-C11 -146° | 0.108 |

C=C(CO/C=C/C=O)C(=O)O:

| conformer | shape | relative energy (eV) |
| --- | --- | --- |
| 1 | C1-C2-C3-O4 5°; C2-C3-O4-C5 81°; C3-O4-C5-C6 -4°; C5-C6-C7-O8 179°; C1-C2-C9-O10 -179° | 0.000 |
| 2 | C1-C2-C3-O4 0°; C2-C3-O4-C5 180°; C3-O4-C5-C6 0°; C5-C6-C7-O8 180°; C1-C2-C9-O10 0° | 0.006 |
| 3 | C1-C2-C3-O4 -108°; C2-C3-O4-C5 -176°; C3-O4-C5-C6 -1°; C5-C6-C7-O8 179°; C1-C2-C9-O10 -169° | 0.017 |
| 4 | C1-C2-C3-O4 111°; C2-C3-O4-C5 178°; C3-O4-C5-C6 0°; C5-C6-C7-O8 180°; C1-C2-C9-O10 -10° | 0.037 |
| 5 | C1-C2-C3-O4 116°; C2-C3-O4-C5 -81°; C3-O4-C5-C6 -2°; C5-C6-C7-O8 180°; C1-C2-C9-O10 166° | 0.058 |

C=C(CO/C=C/C=O)C(F)(F)F:

| conformer | shape | relative energy (eV) |
| --- | --- | --- |
| 1 | C1-C2-C3-O4 1°; C2-C3-O4-C5 -180°; C3-O4-C5-C6 0°; C5-C6-C7-O8 -180°; C1-C2-C9-F10 1° | 0.000 |
| 2 | C1-C2-C3-O4 -113°; C2-C3-O4-C5 -178°; C3-O4-C5-C6 -1°; C5-C6-C7-O8 180°; C1-C2-C9-F10 114° | 0.041 |
| 3 | C1-C2-C3-O4 -130°; C2-C3-O4-C5 75°; C3-O4-C5-C6 1°; C5-C6-C7-O8 -180°; C1-C2-C9-F10 109° | 0.047 |
| 4 | C1-C2-C3-O4 -14°; C2-C3-O4-C5 -79°; C3-O4-C5-C6 3°; C5-C6-C7-O8 0°; C1-C2-C9-F10 -129° | 0.079 |
| 5 | C1-C2-C3-O4 2°; C2-C3-O4-C5 -177°; C3-O4-C5-C6 -178°; C5-C6-C7-O8 -180°; C1-C2-C9-F10 2° | 0.091 |